Calculated electron affinities of radicals (isolated molecules, 298.15 K, machine-learned potential, ±0.5 kcal/mol):

| radical | anion | electron affinity (kcal/mol) |
| --- | --- | --- |
| [CH2]C(=O)NCC(C)CF | [CH2-]C(=O)NCC(C)CF | 39.6 |
| CC(=O)[N]CC(C)CF | CC(=O)[N-]CC(C)CF | 65.7 |
| [O]CCOC(=O)OCF | O=C(OCF)OCC[O-] | 53.7 |
| O=C1[CH]C(C(=O)O)CO1 | O=C1[CH-]C(C(=O)O)CO1 | 49.6 |
| O=C1C[C](C(=O)O)CO1 | O=C1C[C-](C(=O)O)CO1 | 52.1 |
| [O]C(=O)C1COC(=O)C1 | O=C1CC(C(=O)[O-])CO1 | 94.0 |